Conformers, computed (gas phase, atoms numbered as in the SMILES, hydrogens last, from a machine-learned potential, ±0.1 kcal/mol)

CC#CCSSCS(C)(=O)=O

{"conformer": "1", "shape": "C3-C4-S5-S6 44°; C4-S5-S6-C7 89°; S5-S6-C7-S8 -82°; S6-C7-S8-C9 -50°", "energy_above_the_lowest_kcal_per_mol": 0.00}
{"conformer": "2", "shape": "C3-C4-S5-S6 -46°; C4-S5-S6-C7 -89°; S5-S6-C7-S8 82°; S6-C7-S8-C9 48°", "energy_above_the_lowest_kcal_per_mol": 0.01}
{"conformer": "3", "shape": "C3-C4-S5-S6 -175°; C4-S5-S6-C7 -92°; S5-S6-C7-S8 93°; S6-C7-S8-C9 59°", "energy_above_the_lowest_kcal_per_mol": 0.78}
{"conformer": "4", "shape": "C3-C4-S5-S6 -162°; C4-S5-S6-C7 96°; S5-S6-C7-S8 -70°; S6-C7-S8-C9 90°", "energy_above_the_lowest_kcal_per_mol": 2.14}
{"conformer": "5", "shape": "C3-C4-S5-S6 178°; C4-S5-S6-C7 -88°; S5-S6-C7-S8 -95°; S6-C7-S8-C9 58°", "energy_above_the_lowest_kcal_per_mol": 2.27}

CC#CCSSCc1ccc(C#N)cc1

{"conformer": "1", "shape": "C3-C4-S5-S6 -178°; C4-S5-S6-C7 92°; S5-S6-C7-C8 -60°; S6-C7-C8-C9 -77°", "energy_above_the_lowest_kcal_per_mol": 0.00}
{"conformer": "2", "shape": "C3-C4-S5-S6 -175°; C4-S5-S6-C7 91°; S5-S6-C7-C8 -60°; S6-C7-C8-C9 99°", "energy_above_the_lowest_kcal_per_mol": 0.00}
{"conformer": "3", "shape": "C3-C4-S5-S6 -176°; C4-S5-S6-C7 -91°; S5-S6-C7-C8 59°; S6-C7-C8-C9 -99°", "energy_above_the_lowest_kcal_per_mol": 0.05}
{"conformer": "4", "shape": "C3-C4-S5-S6 163°; C4-S5-S6-C7 -91°; S5-S6-C7-C8 60°; S6-C7-C8-C9 80°", "energy_above_the_lowest_kcal_per_mol": 0.06}
{"conformer": "5", "shape": "C3-C4-S5-S6 -73°; C4-S5-S6-C7 86°; S5-S6-C7-C8 56°; S6-C7-C8-C9 -99°", "energy_above_the_lowest_kcal_per_mol": 0.07}